Computed tautomers (gas phase, 298.15 K, from a machine-learned potential, ±0.7 kcal/mol)

tautomer A: tautomer B, ΔH (A to B) (kcal/mol), ΔG (A to B) (kcal/mol), B at equilibrium (%)
CC(=O)Nc1cc2cccc(C=O)c2[nH]1: CC(O)=NC1=CC2=CC=CC(C=O)C2=N1, 45.8, 45.7, <1
CC(=O)Nc1cc2cccc(C=O)c2[nH]1: CC(O)=Nc1cc2cccc(C=O)c2[nH]1, 9.4, 10.1, <1
CC(=O)Nc1cc2cccc(C=O)c2[nH]1: CC(=O)N=C1Cc2cccc(C=O)c2N1, 6.3, 6.6, <1
CC(=O)Nc1cc2cccc(C=O)c2[nH]1: CC(O)=NC1=Nc2c(C=O)cccc2C1, 12.4, 12.8, <1
CC(=O)Nc1cc2cccc(CN)c2[nH]1: C=C(O)Nc1cc2cccc(CN)c2[nH]1, 26.0, 26.5, <1
CC(=O)Nc1cc2cccc(CN)c2[nH]1: CC(=O)NC1=Nc2c(CN)cccc2C1, 4.0, 3.6, <1
CC(=O)Nc1cc2cccc(CN)c2[nH]1: CC(O)=NC1=Nc2c(CN)cccc2C1, 9.6, 10.0, <1
CC(=O)Nc1cc2cccc(CN)c2[nH]1: CC(O)=Nc1cc2cccc(CN)c2[nH]1, 9.6, 10.4, <1
CC(=O)Nc1cc2cccc(CO)c2[nH]1: C=C(O)N=C1Cc2cccc(CO)c2N1, 25.0, 25.8, <1
CC(=O)Nc1cc2cccc(CO)c2[nH]1: C=C(O)Nc1cc2cccc(CO)c2[nH]1, 24.7, 25.3, <1
CC(=O)Nc1cc2cccc(CO)c2[nH]1: CC(=O)N=C1Cc2cccc(CO)c2N1, 3.8, 4.2, <1
CC(=O)Nc1cc2cccc(CO)c2[nH]1: C=C(O)NC1=Nc2c(CO)cccc2C1, 22.4, 23.3, <1
CC(=O)Nc1cc2cccc(Cl)c2[nH]1: CC(=O)NC1=Nc2c(Cl)cccc2C1, 4.8, 4.7, <1
CC(=O)Nc1cc2cccc(Cl)c2[nH]1: C=C(O)Nc1cc2cccc(Cl)c2[nH]1, 26.3, 26.6, <1
CC(=O)Nc1cc2cccc(Cl)c2[nH]1: CC(=O)N=C1Cc2cccc(Cl)c2N1, 5.2, 5.5, <1
CC(=O)Nc1cc2cccc(Cl)c2[nH]1: C=C(O)N=C1Cc2cccc(Cl)c2N1, 26.4, 27.0, <1
CC(=O)Nc1cc2cccc(F)c2[nH]1: CC(O)=Nc1cc2cccc(F)c2[nH]1, 10.6, 11.2, <1
CC(=O)Nc1cc2cccc(F)c2[nH]1: CC(=O)N=C1Cc2cccc(F)c2N1, 5.0, 5.4, <1
CC(=O)Nc1cc2cccc(F)c2[nH]1: CC(O)=NC1=Nc2c(F)cccc2C1, 9.1, 9.8, <1
CC(=O)Nc1cc2cccc(F)c2[nH]1: CC(=O)NC1=Nc2c(F)cccc2C1, 4.1, 4.0, <1
CC(=O)Nc1cc2cccc(NC(C)=O)c2[nH]1: CC(=O)NC1=Nc2c(cccc2N=C(C)O)C1, 12.8, 13.2, <1
CC(=O)Nc1cc2cccc(NC(C)=O)c2[nH]1: C=C(O)Nc1cccc2c1N=C(N=C(C)O)C2, 31.8, 33.1, <1
CC(=O)Nc1cc2cccc(NC(C)=O)c2[nH]1: C=C(O)NC1=Nc2c(cccc2N=C(C)O)C1, 32.0, 33.6, <1
CC(=O)Nc1cc2cccc(NC(C)=O)c2[nH]1: C=C(O)NC1=Nc2c(cccc2NC(C)=O)C1, 21.1, 21.8, <1
CC(=O)Nc1cc2cccc(O)c2[nH]1: CC(O)=NC1=Nc2c(O)cccc2C1, 7.0, 7.9, <1
CC(=O)Nc1cc2cccc(O)c2[nH]1: C=C(O)N=C1Cc2cccc(O)c2N1, 26.3, 26.9, <1
CC(=O)Nc1cc2cccc(O)c2[nH]1: CC(=O)N=C1Cc2cccc(O)c2N1, 4.5, 4.9, <1
CC(=O)Nc1cc2cccc(O)c2[nH]1: C=C(O)Nc1cc2cccc(O)c2[nH]1, 26.3, 26.6, <1
CC(=O)Nc1cc2cccc(OC(C)=O)c2[nH]1: CC(=O)Oc1cccc2cc(N=C(C)O)[nH]c12, 11.3, 11.8, <1
CC(=O)Nc1cc2cccc(OC(C)=O)c2[nH]1: CC(=O)N=C1Cc2cccc(OC(C)=O)c2N1, 4.3, 4.7, <1
CC(=O)Nc1cc2cccc(OC(C)=O)c2[nH]1: C=C(O)NC1=Nc2c(cccc2OC(C)=O)C1, 22.6, 23.6, <1
CC(=O)Nc1cc2cccc(OC(C)=O)c2[nH]1: C=C(O)Oc1cccc2c1N=C(NC(C)=O)C2, 27.0, 28.0, <1